# Conformers of C=C/C=C(\NC(C)=O)C(=O)CC(C)=O (computed, isolated molecules, atoms numbered as in the SMILES, hydrogens last, ±0.004 eV)

conformer: shape | relative energy (eV)
1: C1-C2-C3-C4 179°; C3-C4-N5-C6 54°; C4-N5-C6-C7 167°; C3-C4-C9-O10 175°; C4-C9-C11-C12 180° | 0.000
2: C1-C2-C3-C4 -179°; C3-C4-N5-C6 -54°; C4-N5-C6-C7 -164°; C3-C4-C9-O10 -174°; C4-C9-C11-C12 180° | 0.000
3: C1-C2-C3-C4 -174°; C3-C4-N5-C6 -138°; C4-N5-C6-C7 178°; C3-C4-C9-O10 29°; C4-C9-C11-C12 110° | 0.085
4: C1-C2-C3-C4 15°; C3-C4-N5-C6 55°; C4-N5-C6-C7 169°; C3-C4-C9-O10 175°; C4-C9-C11-C12 -68° | 0.150